## Bond dissociation enthalpy by substituent (computed, gas phase, 298.15 K, from a machine-learned potential, ±0.03 eV)

substituent      molecule                   product                            bond dissociation enthalpy (eV)
bromo            SCNc1cccc(Br)c1            SCNc1c[c]cc(Br)c1 + [H]            4.886
isopropyl        CC(C)c1cccc(NCS)c1         CC(C)c1c[c]cc(NCS)c1 + [H]         4.869
chloro           SCNc1cccc(Cl)c1            SCNc1c[c]cc(Cl)c1 + [H]            4.891
nitro            O=[N+]([O-])c1cccc(NCS)c1  O=[N+]([O-])c1c[c]cc(NCS)c1 + [H]  4.916
cyclopropyl      SCNc1cccc(C2CC2)c1         SCNc1c[c]cc(C2CC2)c1 + [H]         4.873
dimethylamino    CN(C)c1cccc(NCS)c1         CN(C)c1c[c]cc(NCS)c1 + [H]         4.866
hydroxy          Oc1cccc(NCS)c1             Oc1c[c]cc(NCS)c1 + [H]             4.884
methoxycarbonyl  COC(=O)c1cccc(NCS)c1       COC(=O)c1c[c]cc(NCS)c1 + [H]       4.893

substituent      molecule                     product                              bond dissociation enthalpy (eV)
trifluoromethyl  CC(=O)OCNC(=O)C(N)C(F)(F)F   CC(=O)OCNC(=O)[CH]C(F)(F)F + [NH2]   3.746
benzyl           CC(=O)OCNC(=O)C(N)Cc1ccccc1  CC(=O)OCNC(=O)[CH]Cc1ccccc1 + [NH2]  3.627
fluoro           CC(=O)OCNC(=O)C(N)F          CC(=O)OCNC(=O)[CH]F + [NH2]          3.802
phenyl           CC(=O)OCNC(=O)C(N)c1ccccc1   CC(=O)OCNC(=O)[CH]c1ccccc1 + [NH2]   3.182
hydroxymethyl    CC(=O)OCNC(=O)C(N)CO         CC(=O)OCNC(=O)[CH]CO + [NH2]         3.573
dimethylamino    CC(=O)OCNC(=O)C(N)N(C)C      CC(=O)OCNC(=O)[CH]N(C)C + [NH2]      3.390
methoxy          COC(N)C(=O)NCOC(C)=O         CO[CH]C(=O)NCOC(C)=O + [NH2]         3.457
isopropyl        CC(=O)OCNC(=O)C(N)C(C)C      CC(=O)OCNC(=O)[CH]C(C)C + [NH2]      3.562

substituent    molecule                           product                                    bond dissociation enthalpy (eV)
dimethylamino  COC(=O)CNS(=O)(=O)c1cccc(N(C)C)c1  COC(=O)CNS(=O)(=O)c1[c]c(N(C)C)ccc1 + [H]  4.889
chloro         COC(=O)CNS(=O)(=O)c1cccc(Cl)c1     COC(=O)CNS(=O)(=O)c1[c]c(Cl)ccc1 + [H]     5.014
mercapto       COC(=O)CNS(=O)(=O)c1cccc(S)c1      COC(=O)CNS(=O)(=O)c1[c]c(S)ccc1 + [H]      4.960
H              COC(=O)CNS(=O)(=O)c1ccccc1         COC(=O)CNS(=O)(=O)c1[c]cccc1 + [H]         4.960
fluoro         COC(=O)CNS(=O)(=O)c1cccc(F)c1      COC(=O)CNS(=O)(=O)c1[c]c(F)ccc1 + [H]      5.067
hydroxymethyl  COC(=O)CNS(=O)(=O)c1cccc(CO)c1     COC(=O)CNS(=O)(=O)c1[c]c(CO)ccc1 + [H]     4.968
amino          COC(=O)CNS(=O)(=O)c1cccc(N)c1      COC(=O)CNS(=O)(=O)c1[c]c(N)ccc1 + [H]      4.977
bromo          COC(=O)CNS(=O)(=O)c1cccc(Br)c1     COC(=O)CNS(=O)(=O)c1[c]c(Br)ccc1 + [H]     5.009